**Enthalpies of isomers, computed (isolated molecules, 298.15 K)**

**C7H14BrNOS (±0.9 kJ/mol)**

| isomer | enthalpy above the lowest of these (kJ/mol) |
| --- | --- |
| CCO[C@@]1(S)CC[C@@H](Br)NC1 | 0 |
| CCO[C@@]1(S)CC[C@H](Br)NC1 | 1 |

**C8H15NOS (±0.9 kJ/mol)**

| isomer | enthalpy above the lowest of these (kJ/mol) |
| --- | --- |
| C[S@@](=O)[C@H]1C=CCC[C@H]1CN | 0 |
| C[S@@](=O)[C@H]1C=CCC[C@@H]1CN | 3 |
| C[S@@](=O)[C@@H]1C=CCC[C@H]1CN | 6 |
| C[S@@](=O)[C@@H]1C=CCC[C@@H]1CN | 10 |

**C8H5N5O4 (±3 kJ/mol)**

| isomer | enthalpy above the lowest of these (kJ/mol) |
| --- | --- |
| O=Cn1cnc(/N=N/c2cocn2)c1C(=O)O | 0 |
| O=C(NC1Oc2nonc2O1)c1ccncn1 | 189 |

**C7H10S (±0.8 kJ/mol)**

| isomer | enthalpy above the lowest of these (kJ/mol) |
| --- | --- |
| C#C[C@@H]1C[C@@H](C)CS1 | 0 |
| C#C[C@@H]1C[C@H](C)CS1 | 1 |